Reaction energies, computed (gas phase, 298.15 K, from a machine-learned potential, ±3 kJ/mol)

| reaction | type | reaction enthalpy (kJ/mol) |
| --- | --- | --- |
| C#CCC(=O)C=C(O)c1cccs1 + CO → C#CCC(O)(C=C(O)c1cccs1)OC | addition of methanol to the carbonyl group | -2.2 |
| C#CCC(=O)C=C(O)c1cccs1 + C#N → C#CCC(O)(C#N)C=C(O)c1cccs1 | addition of hydrogen cyanide to the carbonyl group | 18.0 |
| C#CCC(=O)C=C(O)c1cccs1 + Br → C#CCC(=O)C(Br)C(O)c1cccs1 | addition of hydrogen bromide to the C=C bond | 21.3 |
| C#CCC(=O)C=C(O)c1cccs1 + Br → C#CCC(=O)CC(O)(Br)c1cccs1 | addition of hydrogen bromide to the C=C bond | -5.5 |
| C#CCC(=O)C=C(O)c1cccs1 + C → C#C + CCC(=O)C=C(O)c1cccs1 | exchange of groups with methane | 22.9 |
| C#CCC(=O)C=C(O)c1cccs1 + ClCl → C#CC(Cl)C(=O)C=C(O)c1cccs1 + Cl | chlorination of a saturated carbon | -96.9 |
| C#CCC(=O)C=C(O)c1cccs1 + O → C#CCC(=O)C(O)C(O)c1cccs1 | addition of water to the C=C bond | 36.3 |
| C#CCC(=O)C=C(O)c1cccs1 + Cl → C#CCC(=O)C(Cl)C(O)c1cccs1 | addition of hydrogen chloride to the C=C bond | 34.4 |
| COC(CC(=O)O)(OC)c1ccco1 + CO → COC(=O)CC(OC)(OC)c1ccco1 + O | esterification with methanol | -29.8 |
| COC(CC(=O)O)(OC)c1ccco1 + O[N+](=O)[O-] → COC(CC(=O)O)(OC)c1occc1[N+](=O)[O-] + O | nitration of the aromatic ring with nitric acid | -106.1 |
| COC(CC(=O)O)(OC)c1ccco1 + ClCl → COC(CC(=O)O)(OC)c1ccc(Cl)o1 + Cl | chlorination of the aromatic ring | -115.6 |
| COC(CC(=O)O)(OC)c1ccco1 + O[N+](=O)[O-] → COC(CC(=O)O)(OC)c1ccc([N+](=O)[O-])o1 + O | nitration of the aromatic ring with nitric acid | -117.9 |
| COC(CC(=O)O)(OC)c1ccco1 + ClCl → COC(CC(=O)O)(OC)c1cc(Cl)co1 + Cl | chlorination of the aromatic ring | -119.6 |
| COC(CC(=O)O)(OC)c1ccco1 + CN → CNC(=O)CC(OC)(OC)c1ccco1 + O | condensation of the acid with methylamine | -38.6 |
| COC(CC(=O)O)(OC)c1ccco1 + ClCl → COC(OC)(c1ccco1)C(Cl)C(=O)O + Cl | chlorination of a saturated carbon | -101.7 |
| COC(CC(=O)O)(OC)c1ccco1 + C → CC(=O)O + COC(C)(OC)c1ccco1 | exchange of groups with methane | -6.9 |
| CCc1csc(OC)n1 + ClCl → CCc1nc(OC)sc1Cl + Cl | chlorination of the aromatic ring | -105.5 |
| CCc1csc(OC)n1 + ClCl → CCc1csc(OCCl)n1 + Cl | chlorination of a saturated carbon | -119.8 |
| CCc1csc(OC)n1 + C → CC + COc1nc(C)cs1 | exchange of groups with methane | 10.9 |
| CCc1csc(OC)n1 + ClCl → COc1nc(CCCl)cs1 + Cl | chlorination of a saturated carbon | -120.2 |
| CCc1csc(OC)n1 + O[N+](=O)[O-] → CCc1nc(OC)sc1[N+](=O)[O-] + O | nitration of the aromatic ring with nitric acid | -110.2 |